Reaction enthalpies from bond strengths, computed (isolated molecules, 298.15 K, bond dissociation enthalpies in kJ/mol, from a machine-learned potential, ±2 kJ/mol):

C#Cc1csc(S)n1 + methane, C → C#Cc1csc(SC)n1 + hydrogen, [H][H]
Broken: S-H in C#Cc1csc(S)n1 334.3, C-H in methane, C 438.0
Formed: S-C in C#Cc1csc(SC)n1 287.6, H-H in hydrogen, [H][H] 435.4
ΔH = 772.3 - 723.0 = 49.3 kJ/mol

C#Cc1csc([N+](=O)[O-])n1 + chlorine, ClCl → C#Cc1nc([N+](=O)[O-])sc1Cl + hydrogen chloride, Cl
Broken: C-H in C#Cc1csc([N+](=O)[O-])n1 498.8, Cl-Cl in chlorine, ClCl 242.0
Formed: C-Cl in C#Cc1nc([N+](=O)[O-])sc1Cl 409.9, H-Cl in hydrogen chloride, Cl 431.1
ΔH = 740.8 - 841.0 = -100.2 kJ/mol